## Computed molecules in contact (gas phase, best geometry found, against the relaxed molecules far apart, from a machine-learned potential, ±0.004 eV)

{"pair": "[O-][N+]#CCl with CNC", "interaction_energy_ev": -0.234, "closest_contact": "Cl···N 2.77 Å"}